## Conformers, calculated (isolated molecules, atoms numbered as in the SMILES, hydrogens last, machine-learned potential, ±0.4 kJ/mol)

### NCCOC(=O)[C@@H](N)S

conformer: shape, energy above the lowest (kJ/mol)
1: H10-N1-C2-C3 65°; N1-C2-C3-O4 -65°; C2-C3-O4-C5 180°; C3-O4-C5-O6 -2°; O4-C5-C7-N8 142°, 0.00
2: H10-N1-C2-C3 -61°; N1-C2-C3-O4 -179°; C2-C3-O4-C5 -83°; C3-O4-C5-O6 -5°; O4-C5-C7-N8 142°, 3.03
3: H10-N1-C2-C3 175°; N1-C2-C3-O4 59°; C2-C3-O4-C5 81°; C3-O4-C5-O6 6°; O4-C5-C7-N8 -36°, 5.17
4: H10-N1-C2-C3 61°; N1-C2-C3-O4 63°; C2-C3-O4-C5 -175°; C3-O4-C5-O6 -2°; O4-C5-C7-N8 156°, 5.27
5: H10-N1-C2-C3 -168°; N1-C2-C3-O4 -179°; C2-C3-O4-C5 177°; C3-O4-C5-O6 -3°; O4-C5-C7-N8 157°, 9.47

### COC(=O)c1cc(C#N)cc(C(C)=O)c1

1: C1-O2-C3-O4 0°; O2-C3-C5-C6 0°; C10-C11-C12-C13 180°, 0.00
2: C1-O2-C3-O4 0°; O2-C3-C5-C6 180°; C10-C11-C12-C13 -1°, 1.69
3: C1-O2-C3-O4 0°; O2-C3-C5-C6 180°; C10-C11-C12-C13 -180°, 1.85
4: C1-O2-C3-O4 0°; O2-C3-C5-C6 0°; C10-C11-C12-C13 0°, 3.02

### O=C(Oc1cn[nH]c1)[C@@]12CCCO[C@@H]1C2

1: O1-C2-O3-C4 0°; C2-O3-C4-C5 -178°; O1-C2-C9-C10 -178°, 0.00
2: O1-C2-O3-C4 1°; C2-O3-C4-C5 178°; O1-C2-C9-C10 -180°, 3.67
3: O1-C2-O3-C4 1°; C2-O3-C4-C5 -10°; O1-C2-C9-C10 -178°, 6.70

### O=C(Oc1cn[nH]c1)[C@@]12CCCO[C@H]1C2

1: O1-C2-O3-C4 -2°; C2-O3-C4-C5 -176°; O1-C2-C9-C10 15°, 0.00
2: O1-C2-O3-C4 -7°; C2-O3-C4-C5 39°; O1-C2-C9-C10 16°, 4.84
3: O1-C2-O3-C4 5°; C2-O3-C4-C5 -22°; O1-C2-C9-C10 -170°, 5.63